Calculated positions (Å), relaxed positions (Å), forces (kcal/mol/Å, ±0.2) and work on the way back, half of force times distance (kcal/mol), distorted molecules. Atoms in the order of the SMILES, hydrogens last

# FC(F)[C@@H]1CCC=C[C@H]1Cl

atom x y z x0 y0 z0 Fx Fy Fz work
F1 1.711 0.167 -2.177 1.711 0.167 -2.177 -0.2 0.0 0.2 0.0
C2 0.997 -0.918 -1.763 0.997 -0.918 -1.763 2.2 -2.8 0.9 0.0
F3 0.151 -1.243 -2.777 0.151 -1.243 -2.777 -0.3 0.1 0.2 0.0
C4 0.205 -0.580 -0.522 0.205 -0.580 -0.522 -12.9 2.0 -14.8 0.0
C5 -0.789 0.583 -0.822 -0.742 0.597 -0.749 76.9 27.2 113.7 6.1
C6 -1.650 0.775 0.460 -1.650 0.775 0.460 -5.1 -3.5 -18.9 0.0
C7 -0.874 0.729 1.741 -0.874 0.729 1.741 4.3 -1.2 -6.0 0.0
C8 0.379 0.277 1.825 0.379 0.277 1.825 0.4 0.0 0.0 0.0
C9 1.125 -0.267 0.647 1.125 -0.267 0.647 -4.2 4.8 -0.3 0.0
Cl10 1.999 -1.764 1.158 1.999 -1.764 1.158 -0.9 0.5 -0.9 0.0
H11 1.693 -1.743 -1.626 1.693 -1.743 -1.626 0.3 0.2 -0.6 0.0
H12 -0.377 -1.470 -0.268 -0.377 -1.470 -0.268 1.1 -0.7 0.1 0.0
H13 -1.327 0.428 -1.652 -1.327 0.428 -1.652 -44.9 -13.6 -68.2 0.0
H14 -0.153 1.502 -0.905 -0.153 1.502 -0.905 -14.5 -14.3 -7.5 0.0
H15 -2.418 -0.005 0.473 -2.418 -0.005 0.473 -1.5 0.7 2.3 0.0
H16 -2.184 1.723 0.392 -2.184 1.723 0.392 -0.9 0.4 1.0 0.0
H17 -1.358 1.091 2.640 -1.358 1.091 2.640 -0.5 0.3 -1.1 0.0
H18 0.909 0.287 2.768 0.909 0.287 2.768 0.1 -0.1 0.1 0.0
H19 1.916 0.415 0.338 1.916 0.415 0.338 0.4 0.1 0.0 0.0

Sum of the work: 6.1 kcal/mol. Energy above the relaxed shape: 5.8 kcal/mol

# O=CC/C(O)=C/OC(F)(F)F

atom x y z x0 y0 z0 Fx Fy Fz work
O1 -1.149 3.703 -1.049 -1.149 3.703 -1.049 -1.3 2.1 0.9 0.0
C2 -1.077 2.574 -0.639 -1.077 2.574 -0.639 2.7 -0.6 -3.8 0.0
C3 -0.087 1.556 -1.169 -0.087 1.556 -1.169 1.8 5.6 3.1 0.0
C4 0.373 0.626 -0.106 0.373 0.626 -0.106 -28.4 45.5 -60.9 0.0
O5 1.066 1.250 0.882 1.066 1.250 0.882 -0.1 4.4 -1.9 0.0
C6 0.110 -0.679 -0.096 0.110 -0.679 -0.096 -20.6 114.5 -73.9 0.0
O7 0.689 -1.025 0.984 0.598 -1.418 0.983 8.3 -259.8 105.7 50.6
C8 0.297 -2.730 0.979 0.297 -2.730 0.979 16.3 19.6 20.2 0.0
F9 0.776 -3.351 -0.100 0.776 -3.351 -0.100 -2.0 30.9 16.1 0.0
F10 0.830 -3.273 2.053 0.830 -3.273 2.053 -2.7 20.3 -12.0 0.0
F11 -1.019 -2.941 0.997 -1.019 -2.941 0.997 24.5 24.8 -0.1 0.0
H12 -1.760 2.205 0.147 -1.760 2.205 0.147 -0.5 -0.2 0.5 0.0
H13 -0.592 0.988 -1.955 -0.592 0.988 -1.955 0.1 -0.5 0.5 0.0
H14 0.751 2.089 -1.617 0.751 2.089 -1.617 -1.0 1.6 -1.4 0.0
H15 1.314 0.603 1.550 1.314 0.603 1.550 0.3 3.4 -0.5 0.0
H16 -0.433 -1.202 -0.862 -0.433 -1.202 -0.862 2.6 -11.4 7.4 0.0

Sum of the work: 50.6 kcal/mol. Energy above the relaxed shape: 62.8 kcal/mol